Reaction energies (computed, isolated molecules, 298.15 K, machine-learned potential, ±0.8 kcal/mol):

reaction,type,ΔH (kcal/mol),Gibbs energy of reaction (kcal/mol),log10 K
N#Cc1ccc(C(F)(F)F)nc1 + O[N+](=O)[O-] ⇌ N#Cc1ccc(C(F)(F)F)nc1[N+](=O)[O-] + O,nitration of the aromatic ring with nitric acid,-20.3,-18.9,13.9